Enthalpies of isomers of C7H15F2N3O3S, calculated (gas phase, 298.15 K, machine-learned potential, ±1.1 kJ/mol)

isomer: relative enthalpy (kJ/mol)
NN[C@@H]1C[C@@H](CS(N)(=O)=O)[C@H](C(F)F)[C@H]1O: 3
NN[C@@H]1C[C@H](CS(N)(=O)=O)[C@@H](C(F)F)[C@H]1O: 0
NN[C@@H]1C[C@@H](CS(N)(=O)=O)[C@@H](C(F)F)[C@@H]1O: 16
NN[C@@H]1C[C@@H](CS(N)(=O)=O)[C@H](C(F)F)[C@@H]1O: 1